## Calculated geometry and vibrations of FCc1cccc(C(F)(F)F)c1, C8H6F4 (isolated molecules, Å, at the energy minimum)

Frequencies (harmonic, cm-1): 5, 8, 122, 142, 197, 241, 301, 327, 376, 438, 454, 508, 585, 616, 620, 670, 714, 762, 811, 878, 905, 944, 1007, 1017, 1052, 1088, 1097, 1122, 1179, 1190, 1211, 1225, 1279, 1322, 1349, 1366, 1408, 1485, 1512, 1533, 1647, 1668, 3054, 3102, 3185, 3197, 3216, 3222
Zero-point energy: 79.1 kcal/mol
Entropy at 298.15 K (vibrations below 60 cm^-1 counted as 60): 421.4 J/(mol K)
Rotational constants (GHz): 2.002, 0.503, 0.434

18
C8H6F4
C -2.189 0.445 1.399
H -0.355 1.859 0.037
C 0.351 -1.933 -0.058
F -2.656 1.579 0.864
F -3.201 -0.429 1.427
C -1.009 -0.088 0.643
C 1.885 1.296 -1.345
H -1.442 -2.138 1.111
C -0.764 -1.457 0.617
F 2.931 0.647 -1.970
C 0.972 0.316 -0.665
H 2.082 -1.422 -1.228
C 1.217 -1.051 -0.699
H 2.312 1.992 -0.622
F -1.877 0.719 2.675
H 0.546 -2.995 -0.091
H 1.346 1.863 -2.105
C -0.148 0.797 0.010